Calculated conformers (isolated molecules, atoms numbered as in the SMILES, hydrogens last, machine-learned potential, ±0.004 eV):

O=C(CC1CCC1)OO[N+](=O)[O-]:

{"conformer": "1", "shape": "O1-C2-C3-C4 -91°; C2-C3-C4-C5 167°; O1-C2-O8-O9 -1°; C2-O8-O9-N10 80°; O8-O9-N10-O11 180°", "relative_energy_ev": 0.000}
{"conformer": "2", "shape": "O1-C2-C3-C4 -8°; C2-C3-C4-C5 -70°; O1-C2-O8-O9 3°; C2-O8-O9-N10 -81°; O8-O9-N10-O11 0°", "relative_energy_ev": 0.004}
{"conformer": "3", "shape": "O1-C2-C3-C4 0°; C2-C3-C4-C5 -69°; O1-C2-O8-O9 -3°; C2-O8-O9-N10 82°; O8-O9-N10-O11 -1°", "relative_energy_ev": 0.004}
{"conformer": "4", "shape": "O1-C2-C3-C4 -83°; C2-C3-C4-C5 -61°; O1-C2-O8-O9 -5°; C2-O8-O9-N10 81°; O8-O9-N10-O11 -180°", "relative_energy_ev": 0.021}
{"conformer": "5", "shape": "O1-C2-C3-C4 -50°; C2-C3-C4-C5 -73°; O1-C2-O8-O9 -5°; C2-O8-O9-N10 81°; O8-O9-N10-O11 1°", "relative_energy_ev": 0.029}

N#C[C@@H]1CCOC[C@@H](OC(=O)[C@@H]2CCNC2)C1:

{"conformer": "1", "shape": "C7-C8-O9-C10 -76°; C8-O9-C10-O11 -8°; O9-C10-C12-C13 28°; hydrogen bond N15-H···O6 2.30 Å", "relative_energy_ev": 0.000}
{"conformer": "2", "shape": "C7-C8-O9-C10 -80°; C8-O9-C10-O11 -2°; O9-C10-C12-C13 -113°", "relative_energy_ev": 0.028}
{"conformer": "3", "shape": "C7-C8-O9-C10 -79°; C8-O9-C10-O11 0°; O9-C10-C12-C13 -150°", "relative_energy_ev": 0.030}
{"conformer": "4", "shape": "C7-C8-O9-C10 -70°; C8-O9-C10-O11 3°; O9-C10-C12-C13 -146°", "relative_energy_ev": 0.031}
{"conformer": "5", "shape": "C7-C8-O9-C10 -155°; C8-O9-C10-O11 0°; O9-C10-C12-C13 -162°", "relative_energy_ev": 0.114}

N#C[C@@H]1CCOC[C@@H](OC(=O)[C@H]2CCNC2)C1:

{"conformer": "1", "shape": "C7-C8-O9-C10 -157°; C8-O9-C10-O11 3°; O9-C10-C12-C13 -2°", "relative_energy_ev": 0.000}
{"conformer": "2", "shape": "C7-C8-O9-C10 -78°; C8-O9-C10-O11 -1°; O9-C10-C12-C13 172°", "relative_energy_ev": 0.036}
{"conformer": "3", "shape": "C7-C8-O9-C10 -71°; C8-O9-C10-O11 1°; O9-C10-C12-C13 148°", "relative_energy_ev": 0.042}
{"conformer": "4", "shape": "C7-C8-O9-C10 -77°; C8-O9-C10-O11 -1°; O9-C10-C12-C13 -59°", "relative_energy_ev": 0.044}
{"conformer": "5", "shape": "C7-C8-O9-C10 -153°; C8-O9-C10-O11 6°; O9-C10-C12-C13 -31°", "relative_energy_ev": 0.111}

CC(C)(C)Oc1cnc(/C=N/c2cc[nH]c2)c(C#N)n1:

{"conformer": "1", "shape": "C1-C2-O5-C6 -63°; C2-O5-C6-C7 -179°; N8-C9-C10-N11 -177°; C10-N11-C12-C13 3°", "relative_energy_ev": 0.000}
{"conformer": "2", "shape": "C1-C2-O5-C6 63°; C2-O5-C6-C7 -179°; N8-C9-C10-N11 2°; C10-N11-C12-C13 2°", "relative_energy_ev": 0.063}
{"conformer": "3", "shape": "C1-C2-O5-C6 -62°; C2-O5-C6-C7 179°; N8-C9-C10-N11 -178°; C10-N11-C12-C13 -157°", "relative_energy_ev": 0.093}

CC(C)(C)Oc1cnc(/C=N\c2cc[nH]c2)c(C#N)n1:

{"conformer": "1", "shape": "C1-C2-O5-C6 64°; C2-O5-C6-C7 -179°; N8-C9-C10-N11 -130°; C10-N11-C12-C13 34°", "relative_energy_ev": 0.000}
{"conformer": "2", "shape": "C1-C2-O5-C6 64°; C2-O5-C6-C7 177°; N8-C9-C10-N11 125°; C10-N11-C12-C13 143°", "relative_energy_ev": 0.058}
{"conformer": "3", "shape": "C1-C2-O5-C6 62°; C2-O5-C6-C7 180°; N8-C9-C10-N11 46°; C10-N11-C12-C13 31°", "relative_energy_ev": 0.075}

CC(=O)N[C@@H]1CC[C@@H]1[C@@H]1CO1:

{"conformer": "1", "shape": "C1-C2-N4-C5 -177°; C2-N4-C5-C6 -173°; C7-C8-C9-C10 35°", "relative_energy_ev": 0.000}
{"conformer": "2", "shape": "C1-C2-N4-C5 -177°; C2-N4-C5-C6 -172°; C7-C8-C9-C10 36°", "relative_energy_ev": 0.001}
{"conformer": "3", "shape": "C1-C2-N4-C5 -173°; C2-N4-C5-C6 180°; C7-C8-C9-C10 38°", "relative_energy_ev": 0.002}
{"conformer": "4", "shape": "C1-C2-N4-C5 -180°; C2-N4-C5-C6 176°; C7-C8-C9-C10 160°", "relative_energy_ev": 0.078}
{"conformer": "5", "shape": "C1-C2-N4-C5 -175°; C2-N4-C5-C6 -78°; C7-C8-C9-C10 -77°; hydrogen bond N4-H···O11 2.10 Å", "relative_energy_ev": 0.082}